# Calculated proton affinities (isolated molecules, 298.15 K, ±0.5 kcal/mol)

## CC(C)c1ccc(C#N)o1

ion formed	atom	proton affinity (kcal/mol)
CC(C)c1ccc(C#[NH+])o1	N	194.9

## CC(C)c1ccc(C(=O)O)o1

ion formed	atom	proton affinity (kcal/mol)
CC(C)c1ccc(C(O)=[OH+])o1	O	205.1

## CC(C)c1ccc(C=O)o1

ion formed	atom	proton affinity (kcal/mol)
CC(C)c1ccc(C=[OH+])o1	O	209.9